Conformers, calculated (isolated molecules, atoms numbered as in the SMILES, hydrogens last, from a machine-learned potential, ±0.4 kJ/mol)

O=C[C@@H]1CC[C@@H]2CCCN[C@H]21

conformer: shape | relative energy (kJ/mol)
1: O1-C2-C3-C4 -142°; C5 on C6 equatorial; C3 on C11 equatorial | 0.00
2: O1-C2-C3-C4 -2°; C5 on C6 equatorial; C3 on C11 equatorial | 2.87
3: O1-C2-C3-C4 129° | 23.65
4: O1-C2-C3-C4 -5° | 30.64

O=C[C@@H]1CC[C@H]2CCCN[C@@H]21

1: O1-C2-C3-C4 110°; C5 on C6 equatorial; C3 on C11 equatorial; hydrogen bond N10-H···O1 2.22 Å | 0.00
2: O1-C2-C3-C4 15°; C5 on C6 equatorial; C3 on C11 equatorial | 0.92
3: O1-C2-C3-C4 -123°; C5 on C6 equatorial; C3 on C11 equatorial | 8.11
4: O1-C2-C3-C4 15° | 21.39
5: O1-C2-C3-C4 -122° | 23.51

CO[C@@H](Br)CCN(C)C

1: C1-O2-C3-Br4 73°; O2-C3-C5-C6 64°; C3-C5-C6-N7 56°; C5-C6-N7-C8 -169° | 0.00
2: C1-O2-C3-Br4 70°; O2-C3-C5-C6 175°; C3-C5-C6-N7 -53°; C5-C6-N7-C8 -71° | 0.97
3: C1-O2-C3-Br4 70°; O2-C3-C5-C6 63°; C3-C5-C6-N7 170°; C5-C6-N7-C8 -170° | 7.13
4: C1-O2-C3-Br4 70°; O2-C3-C5-C6 -52°; C3-C5-C6-N7 177°; C5-C6-N7-C8 -164° | 7.21
5: C1-O2-C3-Br4 -71°; O2-C3-C5-C6 167°; C3-C5-C6-N7 -54°; C5-C6-N7-C8 -70° | 9.19

O=C(O)CC(=O)O/N=C/C1CC1

1: O1-C2-O3-H13 -176°; O1-C2-C4-C5 163°; C2-C4-C5-O6 21°; C4-C5-O7-N8 -177°; C5-O7-N8-C9 -178°; hydrogen bond O3-H···O6 1.76 Å | 0.00
2: O1-C2-O3-H13 -180°; O1-C2-C4-C5 179°; C2-C4-C5-O6 2°; C4-C5-O7-N8 -179°; C5-O7-N8-C9 -176°; hydrogen bond O3-H···O6 1.74 Å | 0.39
3: O1-C2-O3-H13 1°; O1-C2-C4-C5 28°; C2-C4-C5-O6 -120°; C4-C5-O7-N8 -1°; C5-O7-N8-C9 -174° | 2.02
4: O1-C2-O3-H13 -1°; O1-C2-C4-C5 148°; C2-C4-C5-O6 123°; C4-C5-O7-N8 5°; C5-O7-N8-C9 -178° | 2.48
5: O1-C2-O3-H13 -1°; O1-C2-C4-C5 -29°; C2-C4-C5-O6 119°; C4-C5-O7-N8 1°; C5-O7-N8-C9 175° | 3.96